**Conformers (calculated, isolated molecules, atoms numbered as in the SMILES, hydrogens last, from a machine-learned potential, ±0.1 kcal/mol)**

**CS(=O)(=O)NC(=S)NCCl**

{"conformer": "1", "shape": "C1-S2-N5-C6 58°; S2-N5-C6-S7 -143°; N5-C6-N8-C9 -168°; C6-N8-C9-Cl10 86°; hydrogen bond N8-H···O3 1.96 Å", "energy_above_the_lowest_kcal_per_mol": 0.00}
{"conformer": "2", "shape": "C1-S2-N5-C6 -66°; S2-N5-C6-S7 155°; N5-C6-N8-C9 -175°; C6-N8-C9-Cl10 85°; hydrogen bond N8-H···O3 1.97 Å", "energy_above_the_lowest_kcal_per_mol": 1.00}
{"conformer": "3", "shape": "C1-S2-N5-C6 -70°; S2-N5-C6-S7 17°; N5-C6-N8-C9 8°; C6-N8-C9-Cl10 -77°", "energy_above_the_lowest_kcal_per_mol": 5.92}
{"conformer": "4", "shape": "C1-S2-N5-C6 -71°; S2-N5-C6-S7 10°; N5-C6-N8-C9 -4°; C6-N8-C9-Cl10 75°", "energy_above_the_lowest_kcal_per_mol": 7.45}

**CS(=O)(=O)NC(=S)NF**

{"conformer": "1", "shape": "C1-S2-N5-C6 70°; S2-N5-C6-S7 -10°; N5-C6-N8-F9 -30°", "energy_above_the_lowest_kcal_per_mol": 0.00}
{"conformer": "2", "shape": "C1-S2-N5-C6 72°; S2-N5-C6-S7 -172°; N5-C6-N8-F9 169°; hydrogen bond N8-H···O4 2.04 Å", "energy_above_the_lowest_kcal_per_mol": 1.31}
{"conformer": "3", "shape": "C1-S2-N5-C6 105°; S2-N5-C6-S7 145°; N5-C6-N8-F9 -37°", "energy_above_the_lowest_kcal_per_mol": 3.22}
{"conformer": "4", "shape": "C1-S2-N5-C6 48°; S2-N5-C6-S7 -133°; N5-C6-N8-F9 46°", "energy_above_the_lowest_kcal_per_mol": 5.45}

**CS(=O)(=O)NC(=S)NOc1ccccc1**

{"conformer": "1", "shape": "C1-S2-N5-C6 71°; S2-N5-C6-S7 -16°; N5-C6-N8-O9 20°; C6-N8-O9-C10 -114°; N8-O9-C10-C11 13°", "energy_above_the_lowest_kcal_per_mol": 0.00}
{"conformer": "2", "shape": "C1-S2-N5-C6 -71°; S2-N5-C6-S7 17°; N5-C6-N8-O9 -19°; C6-N8-O9-C10 117°; N8-O9-C10-C11 169°", "energy_above_the_lowest_kcal_per_mol": 0.01}
{"conformer": "3", "shape": "C1-S2-N5-C6 -71°; S2-N5-C6-S7 13°; N5-C6-N8-O9 26°; C6-N8-O9-C10 -120°; N8-O9-C10-C11 -177°", "energy_above_the_lowest_kcal_per_mol": 0.27}
{"conformer": "4", "shape": "C1-S2-N5-C6 71°; S2-N5-C6-S7 -12°; N5-C6-N8-O9 -25°; C6-N8-O9-C10 119°; N8-O9-C10-C11 -9°", "energy_above_the_lowest_kcal_per_mol": 0.28}
{"conformer": "5", "shape": "C1-S2-N5-C6 62°; S2-N5-C6-S7 -151°; N5-C6-N8-O9 168°; C6-N8-O9-C10 101°; N8-O9-C10-C11 32°; hydrogen bond N8-H···O3 2.06 Å", "energy_above_the_lowest_kcal_per_mol": 1.10}

**CS(=O)(=O)NC(=S)NS(C)(=O)=O**

{"conformer": "1", "shape": "C1-S2-N5-C6 -63°; S2-N5-C6-S7 154°; N5-C6-N8-S9 162°; C6-N8-S9-C10 74°; hydrogen bond N8-H···O4 1.95 Å", "energy_above_the_lowest_kcal_per_mol": 0.00}
{"conformer": "2", "shape": "C1-S2-N5-C6 69°; S2-N5-C6-S7 -157°; N5-C6-N8-S9 167°; C6-N8-S9-C10 73°; hydrogen bond N8-H···O4 1.93 Å", "energy_above_the_lowest_kcal_per_mol": 1.94}
{"conformer": "3", "shape": "C1-S2-N5-C6 129°; S2-N5-C6-S7 136°; N5-C6-N8-S9 -43°; C6-N8-S9-C10 128°", "energy_above_the_lowest_kcal_per_mol": 5.29}
{"conformer": "4", "shape": "C1-S2-N5-C6 74°; S2-N5-C6-S7 -21°; N5-C6-N8-S9 159°; C6-N8-S9-C10 74°", "energy_above_the_lowest_kcal_per_mol": 5.68}

**CS(=O)(=O)NC(=S)Nc1cccs1**

{"conformer": "1", "shape": "C1-S2-N5-C6 -61°; S2-N5-C6-S7 142°; N5-C6-N8-C9 178°; C6-N8-C9-C10 -177°; hydrogen bond N8-H···O3 1.94 Å", "energy_above_the_lowest_kcal_per_mol": 0.00}
{"conformer": "2", "shape": "C1-S2-N5-C6 -60°; S2-N5-C6-S7 140°; N5-C6-N8-C9 177°; C6-N8-C9-C10 9°; hydrogen bond N8-H···O3 1.93 Å", "energy_above_the_lowest_kcal_per_mol": 1.69}
{"conformer": "3", "shape": "C1-S2-N5-C6 73°; S2-N5-C6-S7 -19°; N5-C6-N8-C9 -2°; C6-N8-C9-C10 -73°", "energy_above_the_lowest_kcal_per_mol": 4.07}
{"conformer": "4", "shape": "C1-S2-N5-C6 -73°; S2-N5-C6-S7 19°; N5-C6-N8-C9 9°; C6-N8-C9-C10 -89°", "energy_above_the_lowest_kcal_per_mol": 4.19}

**CS(=O)(=O)NC(N)=S**

{"conformer": "1", "shape": "C1-S2-N5-C6 67°; S2-N5-C6-N7 23°; N5-C6-N7-H13 175°; hydrogen bond N7-H···O4 2.01 Å", "energy_above_the_lowest_kcal_per_mol": 0.00}
{"conformer": "2", "shape": "C1-S2-N5-C6 71°; S2-N5-C6-N7 166°; N5-C6-N7-H13 -175°", "energy_above_the_lowest_kcal_per_mol": 6.00}